Heats of reaction (calculated, isolated molecules, 298.15 K, machine-learned potential, ±3 kJ/mol):

| reaction | type | heat of reaction (kJ/mol) | ΔG (kJ/mol) |
| --- | --- | --- | --- |
| CC(=O)c1cc(F)nc(OCCl)n1 + Cl (hydrogen chloride) ⇌ COc1nc(F)cc(C(C)=O)n1 + ClCl (chlorine) | reverse of the chlorination of a saturated carbon | 118.9 | 115.7 |
| COc1nc(F)cc(C(C)O)n1 ⇌ COc1nc(F)cc(C(C)=O)n1 + [H][H] (hydrogen) | reverse of the hydrogenation of the C=O bond | 67.5 | 29.2 |